Bonds broken and formed, computed (gas phase, 298.15 K, bond dissociation enthalpies in kcal/mol, ±0.6 kcal/mol)

C=Cc1cccc(CCC2CC2)c1 + F → C=Cc1cccc(CF)c1 + CC1CC1: ΔH 13.7 kcal/mol
  broken: C-C in C=Cc1cccc(CCC2CC2)c1 74.9, F-H in F 136.3
  formed: C-F in C=Cc1cccc(CF)c1 99.0, C-H in CC1CC1 98.5

CC(=O)CC(c1ccccc1)S(C)=O + O → CC(=O)O + CC(c1ccccc1)S(C)=O: ΔH -7.9 kcal/mol
  broken: C-C in CC(=O)CC(c1ccccc1)S(C)=O 83.7, O-H in O 118.6
  formed: C-O in CC(=O)O 109.3, C-H in CC(c1ccccc1)S(C)=O 100.9